# Conformers (calculated, gas phase, atoms numbered as in the SMILES, hydrogens last, machine-learned potential, ±0.004 eV)

## CC(C)C[C@@H](CC=O)c1nncc2nonc12

conformer: shape | ΔE (eV)
1: C1-C2-C4-C5 57°; C2-C4-C5-C6 61°; C4-C5-C6-C7 -179°; C5-C6-C7-O8 1°; C4-C5-C9-N10 -84° | 0.000
2: C1-C2-C4-C5 174°; C2-C4-C5-C6 177°; C4-C5-C6-C7 -73°; C5-C6-C7-O8 -6°; C4-C5-C9-N10 -70° | 0.050
3: C1-C2-C4-C5 58°; C2-C4-C5-C6 57°; C4-C5-C6-C7 59°; C5-C6-C7-O8 -63°; C4-C5-C9-N10 -111° | 0.076
4: C1-C2-C4-C5 -52°; C2-C4-C5-C6 173°; C4-C5-C6-C7 -73°; C5-C6-C7-O8 -5°; C4-C5-C9-N10 121° | 0.104
5: C1-C2-C4-C5 179°; C2-C4-C5-C6 180°; C4-C5-C6-C7 -172°; C5-C6-C7-O8 -106°; C4-C5-C9-N10 -46° | 0.107

## O=C(CCO)SCCO

1: O1-C2-C3-C4 28°; C2-C3-C4-O5 -68°; C3-C4-O5-H14 60°; O1-C2-S6-C7 4°; C2-S6-C7-C8 -87°; hydrogen bond O5-H···O1 2.12 Å; hydrogen bond O9-H···O1 2.08 Å | 0.000
2: O1-C2-C3-C4 13°; C2-C3-C4-O5 -66°; C3-C4-O5-H14 65°; O1-C2-S6-C7 0°; C2-S6-C7-C8 -82°; hydrogen bond O5-H···O1 2.15 Å | 0.007
3: O1-C2-C3-C4 16°; C2-C3-C4-O5 -66°; C3-C4-O5-H14 64°; O1-C2-S6-C7 3°; C2-S6-C7-C8 81°; hydrogen bond O5-H···O1 2.14 Å | 0.031
4: O1-C2-C3-C4 -18°; C2-C3-C4-O5 67°; C3-C4-O5-H14 -63°; O1-C2-S6-C7 -3°; C2-S6-C7-C8 86°; hydrogen bond O5-H···O1 2.13 Å | 0.054
5: O1-C2-C3-C4 11°; C2-C3-C4-O5 -66°; C3-C4-O5-H14 66°; O1-C2-S6-C7 3°; C2-S6-C7-C8 80°; hydrogen bond O5-H···O1 2.17 Å | 0.068

## C[C@@H]1O[C@H](Cc2c(O)cccc2S)Sc2ccccc21

1: O3-C4-C5-C6 -71°; C4-C5-C6-C7 79°; C6-C7-O8-H28 -31°; C11-C12-S13-H32 -130°; hydrogen bond O8-H···O3 1.79 Å | 0.000
2: O3-C4-C5-C6 67°; C4-C5-C6-C7 84°; C6-C7-O8-H28 176°; C11-C12-S13-H32 -141° | 0.039